Reaction energies, computed (isolated molecules, 298.15 K, ±4 kJ/mol):

reaction: type; reaction enthalpy (kJ/mol)
- O=[N+]([O-])c1ccc2c([N+](=O)[O-])cc(O)nc2c1 + water, O → O=[N+]([O-])c1ccc2ccc(O)nc2c1 + nitric acid, O[N+](=O)[O-]: reverse of the nitration of the aromatic ring with nitric acid; 96
- O=[N+]([O-])c1ccc2cc([N+](=O)[O-])c(O)nc2c1 + water, O → O=[N+]([O-])c1ccc2ccc(O)nc2c1 + nitric acid, O[N+](=O)[O-]: reverse of the nitration of the aromatic ring with nitric acid; 100
- O=[N+]([O-])c1ccc2ccc(O)nc2c1Cl + hydrogen chloride, Cl → O=[N+]([O-])c1ccc2ccc(O)nc2c1 + chlorine, ClCl: reverse of the chlorination of the aromatic ring; 85
- Nc1ccc2ccc(O)nc2c1 + 2 water, O → O=[N+]([O-])c1ccc2ccc(O)nc2c1 + 3 hydrogen, [H][H]: reverse of the reduction of the nitro group with hydrogen; 464
- O=[N+]([O-])c1ccc2cc(Cl)c(O)nc2c1 + hydrogen chloride, Cl → O=[N+]([O-])c1ccc2ccc(O)nc2c1 + chlorine, ClCl: reverse of the chlorination of the aromatic ring; 109
- C=CCC(N)(C#N)C(Cl)[Si](C)(C)C + hydrogen chloride, Cl → C=CCC(N)(C#N)C[Si](C)(C)C + chlorine, ClCl: reverse of the chlorination of a saturated carbon; 107
- C=CCC(N)(C[Si](C)(C)C)C(N)=O → C=CCC(N)(C#N)C[Si](C)(C)C + water, O: reverse of the addition of water to the C≡N bond; 84
- C[Si](C)(C)CC(N)(C#N)CCCO → C=CCC(N)(C#N)C[Si](C)(C)C + water, O: reverse of the addition of water to the C=C bond; 38
- CC(Cl)CC(N)(C#N)C[Si](C)(C)C → C=CCC(N)(C#N)C[Si](C)(C)C + hydrogen chloride, Cl: reverse of the addition of hydrogen chloride to the C=C bond; 63
- C[Si](C)(C)CC(N)(C#N)CC(Br)CBr → C=CCC(N)(C#N)C[Si](C)(C)C + bromine, BrBr: reverse of the addition of bromine to the C=C bond; 114
- C[Si](C)(C)CC(N)(C#N)CCCCl → C=CCC(N)(C#N)C[Si](C)(C)C + hydrogen chloride, Cl: reverse of the addition of hydrogen chloride to the C=C bond; 56
- CCCC(N)(C#N)C[Si](C)(C)C → C=CCC(N)(C#N)C[Si](C)(C)C + hydrogen, [H][H]: reverse of the hydrogenation of the C=C bond; 122
- C[Si](C)(C)CC(N)(C#N)CCCBr → C=CCC(N)(C#N)C[Si](C)(C)C + hydrogen bromide, Br: reverse of the addition of hydrogen bromide to the C=C bond; 66
- O=C1OCC(c2ccc(C(F)(F)F)c([N+](=O)[O-])c2)C1CO + water, O → O=C1OCC(c2ccc(C(F)(F)F)cc2)C1CO + nitric acid, O[N+](=O)[O-]: reverse of the nitration of the aromatic ring with nitric acid; 87
- CC1C(=O)OCC1c1ccc(C(F)(F)F)cc1 + methanol, CO → O=C1OCC(c2ccc(C(F)(F)F)cc2)C1CO + methane, C: reverse of the exchange of groups with methane; -30
- Cc1ccc(C2COC(=O)C2CO)cc1 + fluoroform, FC(F)F → O=C1OCC(c2ccc(C(F)(F)F)cc2)C1CO + methane, C: reverse of the exchange of groups with methane; -20
- O=C1OCC(c2ccc(C(F)(F)F)cc2Cl)C1CO + hydrogen chloride, Cl → O=C1OCC(c2ccc(C(F)(F)F)cc2)C1CO + chlorine, ClCl: reverse of the chlorination of the aromatic ring; 116
- O=C1OC(Cl)C(c2ccc(C(F)(F)F)cc2)C1CO + hydrogen chloride, Cl → O=C1OCC(c2ccc(C(F)(F)F)cc2)C1CO + chlorine, ClCl: reverse of the chlorination of a saturated carbon; 125
- O=CC1C(=O)OCC1c1ccc(C(F)(F)F)cc1 + hydrogen, [H][H] → O=C1OCC(c2ccc(C(F)(F)F)cc2)C1CO: reverse of the loss of hydrogen from the alcohol; -87
- C=C1C(=O)OCC1c1ccc(C(F)(F)F)cc1 + water, O → O=C1OCC(c2ccc(C(F)(F)F)cc2)C1CO: reverse of the loss of water; -42
- O=C1OCC(c2ccc(C(F)(F)F)cc2[N+](=O)[O-])C1CO + water, O → O=C1OCC(c2ccc(C(F)(F)F)cc2)C1CO + nitric acid, O[N+](=O)[O-]: reverse of the nitration of the aromatic ring with nitric acid; 102
- COc1ccc(CC(=N)OCP(C)C)c([N+](=O)[O-])c1 + water, O → COc1ccc(CC(=N)OCP(C)C)cc1 + nitric acid, O[N+](=O)[O-]: reverse of the nitration of the aromatic ring with nitric acid; 120
- COc1ccc(CC(=N)OCP(C)C)c(Cl)c1 + hydrogen chloride, Cl → COc1ccc(CC(=N)OCP(C)C)cc1 + chlorine, ClCl: reverse of the chlorination of the aromatic ring; 124
- COc1ccc(CC(=N)OCP(C)C)cc1[N+](=O)[O-] + water, O → COc1ccc(CC(=N)OCP(C)C)cc1 + nitric acid, O[N+](=O)[O-]: reverse of the nitration of the aromatic ring with nitric acid; 102
- COc1ccc(CC(N)OCP(C)C)cc1 → COc1ccc(CC(=N)OCP(C)C)cc1 + hydrogen, [H][H]: reverse of the hydrogenation of the C=N bond; 60
- CCc1ccc(OC)cc1 + CP(C)COC=N → COc1ccc(CC(=N)OCP(C)C)cc1 + methane, C: reverse of the exchange of groups with methane; -39
- COc1ccc(CC(=N)OCP(C)CCl)cc1 + hydrogen chloride, Cl → COc1ccc(CC(=N)OCP(C)C)cc1 + chlorine, ClCl: reverse of the chlorination of a saturated carbon; 111
- CC(=N)OCP(C)C + COc1ccc(C)cc1 → COc1ccc(CC(=N)OCP(C)C)cc1 + methane, C: reverse of the exchange of groups with methane; -14
- COc1ccc(CC(=N)OCP(C)C)cc1Cl + hydrogen chloride, Cl → COc1ccc(CC(=N)OCP(C)C)cc1 + chlorine, ClCl: reverse of the chlorination of the aromatic ring; 114